## Reaction enthalpies from bond strengths (computed, gas phase, 298.15 K, bond dissociation enthalpies in kcal/mol, from a machine-learned potential, ±0.5 kcal/mol)

C=CC=N[N+](=O)[O-] + C → C=CC=NC + O=[NH+][O-]
Broken: N-N in C=CC=N[N+](=O)[O-] 37.0, C-H in C 104.7
Formed: N-C in C=CC=NC 75.9, N-H in O=[NH+][O-] 70.4
ΔH = 141.7 - 146.3 = -4.6 kcal/mol